## Enthalpies of homolysis (computed, isolated molecules, 298.15 K, machine-learned potential, ±1.9 kJ/mol)

### C=CCC(=N)O

bond  radicals formed                       enthalpy of homolysis (kJ/mol)
C-H   [CH]=CCC(=N)O + [H] (hydrogen atom)   466.4
C-O   C=CC[C]=N + [OH] (hydroxyl radical)   455.6
C-H   C=[C]CC(=N)O + [H] (hydrogen atom)    454.0
O-H   C=CCC(=N)[O] + [H] (hydrogen atom)    426.7
N-H   C=CCC(=[N])O + [H] (hydrogen atom)    417.5
C-C   [CH]=C (vinyl radical) + [CH2]C(=N)O  394.5
C-H   C=C[CH]C(=N)O + [H] (hydrogen atom)   345.4
C-C   [CH2]C=C (allyl radical) + N=[C]O     339.0

### N#Cc1ccncc1O

bond  radicals formed                          enthalpy of homolysis (kJ/mol)
C-C   [C]#N + Oc1[c]ccnc1                      556.6
C-H   N#Cc1[c]cncc1O + [H] (hydrogen atom)     479.2
C-O   N#Cc1[c]cncc1 + [OH] (hydroxyl radical)  477.8
C-H   N#Cc1c[c]ncc1O + [H] (hydrogen atom)     457.3
C-H   N#Cc1ccn[c]c1O + [H] (hydrogen atom)     453.1
O-H   N#Cc1ccncc1[O] + [H] (hydrogen atom)     381.4

### N#CCC(=O)CCC=O

bond  radicals formed                            enthalpy of homolysis (kJ/mol)
C-C   [C]#N + [CH2]C(=O)CCC=O                    475.1
C-H   N#CCC(=O)[CH]CC=O + [H] (hydrogen atom)    393.8
C-H   N#CCC(=O)C[CH]C=O + [H] (hydrogen atom)    391.5
C-H   N#CCC(=O)CC[C]=O + [H] (hydrogen atom)     380.2
C-H   N#C[CH]C(=O)CCC=O + [H] (hydrogen atom)    377.3
C-C   N#CC[C]=O + [CH2]CC=O                      369.9
C-C   [CH2]CC(=O)CC#N + [CH]=O (formyl radical)  358.0
C-C   [CH2]C(=O)CC#N + [CH2]C=O                  329.8
C-C   [CH2]C#N + O=[C]CCC=O                      321.6

### C#CC1CN1CCO

bond  radicals formed                           enthalpy of homolysis (kJ/mol)
C-H   [C]#CC1CN1CCO + [H] (hydrogen atom)       551.2
C-C   [C]#C + OCCN1[CH]C1                       542.1
O-H   C#CC1CN1CC[O] + [H] (hydrogen atom)       446.5
C-H   C#CC1[CH]N1CCO + [H] (hydrogen atom)      434.6
C-H   C#C[C]1CN1CCO + [H] (hydrogen atom)       404.7
C-O   C#CC1CN1C[CH2] + [OH] (hydroxyl radical)  403.6
C-H   C#CC1CN1[CH]CO + [H] (hydrogen atom)      403.3
C-H   C#CC1CN1C[CH]O + [H] (hydrogen atom)      396.0
C-C   C#CC1CN1[CH2] + [CH2]O                    355.4
C-N   C#CC1C[N]1 + [CH2]CO                      345.1

### C1CC(C2CCC2)C1 (cyclobutylcyclobutane)

bond  radicals formed                          enthalpy of homolysis (kJ/mol)
C-H   [CH]1CCC1C1CCC1 + [H] (hydrogen atom)    419.1
C-H   [CH]1CC(C2CCC2)C1 + [H] (hydrogen atom)  417.6
C-H   C1C[C](C2CCC2)C1 + [H] (hydrogen atom)   408.1
C-C   [CH]1CCC1 + [CH]1CCC1                    381.3

### C[Si](C)(C)OC=CF

bond  radicals formed                             enthalpy of homolysis (kJ/mol)
C-F   [CH]=CO[Si](C)(C)C + [F] (fluorine atom)    510.6
C-H   C[Si](C)(C)OC=[C]F + [H] (hydrogen atom)    483.6
C-O   C[Si](C)(C)[O] + [CH]=CF                    464.7
C-H   C[Si](C)(C)O[C]=CF + [H] (hydrogen atom)    459.5
C-H   [CH2][Si](C)(C)OC=CF + [H] (hydrogen atom)  424.1
O-Si  C[Si](C)C + [O]C=CF                         403.7
C-Si  [CH3] (methyl radical) + C[Si](C)OC=CF      394.8

### COCC(=O)C=CCF

bond  radicals formed                           enthalpy of homolysis (kJ/mol)
C-H   COCC(=O)[C]=CCF + [H] (hydrogen atom)     460.5
C-H   COCC(=O)C=[C]CF + [H] (hydrogen atom)     459.2
C-C   [CH]=CC(=O)COC + [CH2]F                   429.5
C-H   [CH2]OCC(=O)C=CCF + [H] (hydrogen atom)   403.5
C-C   COC[C]=O + [CH]=CCF                       403.4
C-F   [CH2]C=CC(=O)COC + [F] (fluorine atom)    390.6
C-O   [CH3] (methyl radical) + [O]CC(=O)C=CCF   347.9
C-H   CO[CH]C(=O)C=CCF + [H] (hydrogen atom)    347.6
C-H   COCC(=O)C=C[CH]F + [H] (hydrogen atom)    335.1
C-C   [CH2]OC + O=[C]C=CCF                      328.8
C-O   C[O] (methoxy radical) + [CH2]C(=O)C=CCF  322.9

### Nc1ccncn1

bond  radicals formed                     enthalpy of homolysis (kJ/mol)
C-H   Nc1[c]cncn1 + [H] (hydrogen atom)   476.5
C-H   Nc1ccn[c]n1 + [H] (hydrogen atom)   453.1
C-N   [NH2] (amino radical) + [c]1ccncn1  449.0
C-H   Nc1c[c]ncn1 + [H] (hydrogen atom)   448.9
N-H   [NH]c1ccncn1 + [H] (hydrogen atom)  419.9